## Computed bond lengths and angles (isolated molecules, atoms numbered as in the SMILES, hydrogens last)

### COc1ccc(-c2ccc(C(C)C)o2)cc1

{"bond": "C1-O2", "length_angstrom": 1.414}
{"bond": "O2-C3", "length_angstrom": 1.359}
{"bond": "C3:C4", "length_angstrom": 1.398}
{"bond": "C4:C5", "length_angstrom": 1.380}
{"bond": "C5:C6", "length_angstrom": 1.402}
{"bond": "C6-C7", "length_angstrom": 1.455}
{"bond": "C7:C8", "length_angstrom": 1.361}
{"bond": "C8:C9", "length_angstrom": 1.431}
{"bond": "C9:C10", "length_angstrom": 1.358}
{"bond": "C10-C11", "length_angstrom": 1.489}
{"bond": "C11-C12", "length_angstrom": 1.529}
{"bond": "C11-C13", "length_angstrom": 1.522}
{"bond": "C10:O14", "length_angstrom": 1.366}
{"bond": "C6:C15", "length_angstrom": 1.392}
{"bond": "C15:C16", "length_angstrom": 1.394}
{"bond": "C16:C3", "length_angstrom": 1.390}
{"bond": "O14:C7", "length_angstrom": 1.366}

{"angle": "C1-O2-C3", "value_degrees": 116.8}
{"angle": "O2-C3-C4", "value_degrees": 115.7}
{"angle": "O2-C3-C16", "value_degrees": 124.6}
{"angle": "C4-C3-C16", "value_degrees": 119.7}
{"angle": "C3-C4-C5", "value_degrees": 120.2}
{"angle": "C4-C5-C6", "value_degrees": 121.0}
{"angle": "C5-C6-C7", "value_degrees": 120.5}
{"angle": "C5-C6-C15", "value_degrees": 118.3}
{"angle": "C7-C6-C15", "value_degrees": 121.2}
{"angle": "C6-C7-C8", "value_degrees": 133.6}
{"angle": "C6-C7-O14", "value_degrees": 116.8}
{"angle": "C8-C7-O14", "value_degrees": 109.5}
{"angle": "C7-C8-C9", "value_degrees": 106.5}
{"angle": "C8-C9-C10", "value_degrees": 106.6}

### C=C(B(O)O)c1cncc(S(=O)(=O)c2cccc(Br)c2)c1

{"bond": "C1=C2", "length_angstrom": 1.342}
{"bond": "C2-B3", "length_angstrom": 1.572}
{"bond": "B3-O4", "length_angstrom": 1.359}
{"bond": "B3-O5", "length_angstrom": 1.364}
{"bond": "C2-C6", "length_angstrom": 1.480}
{"bond": "C6:C7", "length_angstrom": 1.401}
{"bond": "C7:N8", "length_angstrom": 1.335}
{"bond": "N8:C9", "length_angstrom": 1.333}
{"bond": "C9:C10", "length_angstrom": 1.392}
{"bond": "C10-S11", "length_angstrom": 1.764}
{"bond": "S11=O12", "length_angstrom": 1.432}
{"bond": "S11=O13", "length_angstrom": 1.431}
{"bond": "S11-C14", "length_angstrom": 1.767}
{"bond": "C14:C15", "length_angstrom": 1.390}
{"bond": "C15:C16", "length_angstrom": 1.390}
{"bond": "C16:C17", "length_angstrom": 1.391}
{"bond": "C17:C18", "length_angstrom": 1.390}
{"bond": "C18-Br19", "length_angstrom": 1.885}
{"bond": "C18:C20", "length_angstrom": 1.387}
{"bond": "C10:C21", "length_angstrom": 1.387}
{"bond": "C21:C6", "length_angstrom": 1.394}
{"bond": "C20:C14", "length_angstrom": 1.391}

{"angle": "C1-C2-B3", "value_degrees": 119.3}
{"angle": "C1-C2-C6", "value_degrees": 119.8}
{"angle": "B3-C2-C6", "value_degrees": 120.8}
{"angle": "C2-B3-O4", "value_degrees": 118.1}
{"angle": "C2-B3-O5", "value_degrees": 123.5}
{"angle": "O4-B3-O5", "value_degrees": 118.4}
{"angle": "C2-C6-C7", "value_degrees": 121.1}
{"angle": "C2-C6-C21", "value_degrees": 122.0}
{"angle": "C7-C6-C21", "value_degrees": 116.9}
{"angle": "C6-C7-N8", "value_degrees": 124.9}
{"angle": "C7-N8-C9", "value_degrees": 117.4}
{"angle": "N8-C9-C10", "value_degrees": 122.2}
{"angle": "C9-C10-S11", "value_degrees": 120.0}
{"angle": "C9-C10-C21", "value_degrees": 120.1}

### Cc1cc(Cl)ccc1S(N)(=O)=O

{"bond": "C1-C2", "length_angstrom": 1.501}
{"bond": "C2:C3", "length_angstrom": 1.392}
{"bond": "C3:C4", "length_angstrom": 1.390}
{"bond": "C4-Cl5", "length_angstrom": 1.728}
{"bond": "C4:C6", "length_angstrom": 1.385}
{"bond": "C6:C7", "length_angstrom": 1.388}
{"bond": "C7:C8", "length_angstrom": 1.391}
{"bond": "C8-S9", "length_angstrom": 1.765}
{"bond": "S9-N10", "length_angstrom": 1.648}
{"bond": "S9=O11", "length_angstrom": 1.428}
{"bond": "S9=O12", "length_angstrom": 1.428}
{"bond": "C8:C2", "length_angstrom": 1.404}

{"angle": "C1-C2-C3", "value_degrees": 119.3}
{"angle": "C1-C2-C8", "value_degrees": 123.4}
{"angle": "C3-C2-C8", "value_degrees": 117.3}
{"angle": "C2-C3-C4", "value_degrees": 120.9}
{"angle": "C3-C4-Cl5", "value_degrees": 119.0}
{"angle": "C3-C4-C6", "value_degrees": 121.4}
{"angle": "Cl5-C4-C6", "value_degrees": 119.5}
{"angle": "C4-C6-C7", "value_degrees": 118.4}
{"angle": "C6-C7-C8", "value_degrees": 120.4}
{"angle": "C7-C8-S9", "value_degrees": 116.7}
{"angle": "C7-C8-C2", "value_degrees": 121.5}
{"angle": "S9-C8-C2", "value_degrees": 121.7}
{"angle": "C8-S9-N10", "value_degrees": 103.2}
{"angle": "C8-S9-O11", "value_degrees": 107.1}

### O=C(NC1CC1)N[C@H]1CO[C@H]2CNC[C@H]12

{"bond": "O1=C2", "length_angstrom": 1.219}
{"bond": "C2-N3", "length_angstrom": 1.379}
{"bond": "N3-C4", "length_angstrom": 1.426}
{"bond": "C4-C5", "length_angstrom": 1.495}
{"bond": "C5-C6", "length_angstrom": 1.503}
{"bond": "C2-N7", "length_angstrom": 1.372}
{"bond": "N7-C8", "length_angstrom": 1.444}
{"bond": "C8-C9", "length_angstrom": 1.556}
{"bond": "C9-O10", "length_angstrom": 1.438}
{"bond": "O10-C11", "length_angstrom": 1.414}
{"bond": "C11-C12", "length_angstrom": 1.510}
{"bond": "C12-N13", "length_angstrom": 1.488}
{"bond": "N13-C14", "length_angstrom": 1.497}
{"bond": "C14-C15", "length_angstrom": 1.510}
{"bond": "C6-C4", "length_angstrom": 1.508}
{"bond": "C15-C8", "length_angstrom": 1.514}
{"bond": "C15-C11", "length_angstrom": 1.507}

{"angle": "O1-C2-N3", "value_degrees": 122.0}
{"angle": "O1-C2-N7", "value_degrees": 123.0}
{"angle": "N3-C2-N7", "value_degrees": 114.9}
{"angle": "C2-N3-C4", "value_degrees": 123.3}
{"angle": "N3-C4-C5", "value_degrees": 116.9}
{"angle": "N3-C4-C6", "value_degrees": 118.0}
{"angle": "C5-C4-C6", "value_degrees": 60.0}
{"angle": "C4-C5-C6", "value_degrees": 60.4}
{"angle": "C5-C6-C4", "value_degrees": 59.6}
{"angle": "C2-N7-C8", "value_degrees": 118.4}
{"angle": "N7-C8-C9", "value_degrees": 110.9}
{"angle": "N7-C8-C15", "value_degrees": 117.8}
{"angle": "C9-C8-C15", "value_degrees": 100.1}
{"angle": "C8-C9-O10", "value_degrees": 108.0}

### O=C(NC1CC1)N[C@H]1CO[C@@H]2CNC[C@H]21

{"bond": "O1=C2", "length_angstrom": 1.219}
{"bond": "C2-N3", "length_angstrom": 1.379}
{"bond": "N3-C4", "length_angstrom": 1.426}
{"bond": "C4-C5", "length_angstrom": 1.496}
{"bond": "C5-C6", "length_angstrom": 1.502}
{"bond": "C2-N7", "length_angstrom": 1.370}
{"bond": "N7-C8", "length_angstrom": 1.450}
{"bond": "C8-C9", "length_angstrom": 1.556}
{"bond": "C9-O10", "length_angstrom": 1.443}
{"bond": "O10-C11", "length_angstrom": 1.409}
{"bond": "C11-C12", "length_angstrom": 1.508}
{"bond": "C12-N13", "length_angstrom": 1.486}
{"bond": "N13-C14", "length_angstrom": 1.498}
{"bond": "C14-C15", "length_angstrom": 1.512}
{"bond": "C6-C4", "length_angstrom": 1.509}
{"bond": "C15-C8", "length_angstrom": 1.522}
{"bond": "C15-C11", "length_angstrom": 1.507}

{"angle": "O1-C2-N3", "value_degrees": 122.0}
{"angle": "O1-C2-N7", "value_degrees": 123.0}
{"angle": "N3-C2-N7", "value_degrees": 115.0}
{"angle": "C2-N3-C4", "value_degrees": 123.5}
{"angle": "N3-C4-C5", "value_degrees": 117.0}
{"angle": "N3-C4-C6", "value_degrees": 117.9}
{"angle": "C5-C4-C6", "value_degrees": 60.0}
{"angle": "C4-C5-C6", "value_degrees": 60.4}
{"angle": "C5-C6-C4", "value_degrees": 59.6}
{"angle": "C2-N7-C8", "value_degrees": 118.6}
{"angle": "N7-C8-C9", "value_degrees": 110.5}
{"angle": "N7-C8-C15", "value_degrees": 114.1}
{"angle": "C9-C8-C15", "value_degrees": 99.7}
{"angle": "C8-C9-O10", "value_degrees": 108.5}

### C=CC1([C@H](C/N=C/[C@]23CCC[C@@H]2NCS3)CNC(C)=O)CCCC1

{"bond": "C1=C2", "length_angstrom": 1.333}
{"bond": "C2-C3", "length_angstrom": 1.511}
{"bond": "C3-C4", "length_angstrom": 1.545}
{"bond": "C4-C5", "length_angstrom": 1.536}
{"bond": "C5-N6", "length_angstrom": 1.456}
{"bond": "N6=C7", "length_angstrom": 1.267}
{"bond": "C7-C8", "length_angstrom": 1.505}
{"bond": "C8-C9", "length_angstrom": 1.520}
{"bond": "C9-C10", "length_angstrom": 1.560}
{"bond": "C10-C11", "length_angstrom": 1.558}
{"bond": "C11-C12", "length_angstrom": 1.515}
{"bond": "C12-N13", "length_angstrom": 1.444}
{"bond": "N13-C14", "length_angstrom": 1.448}
{"bond": "C14-S15", "length_angstrom": 1.894}
{"bond": "C4-C16", "length_angstrom": 1.532}
{"bond": "C16-N17", "length_angstrom": 1.448}
{"bond": "N17-C18", "length_angstrom": 1.355}
{"bond": "C18-C19", "length_angstrom": 1.510}
{"bond": "C18=O20", "length_angstrom": 1.221}
{"bond": "C3-C21", "length_angstrom": 1.538}
{"bond": "C21-C22", "length_angstrom": 1.539}
{"bond": "C22-C23", "length_angstrom": 1.545}
{"bond": "C23-C24", "length_angstrom": 1.531}
{"bond": "C24-C3", "length_angstrom": 1.540}
{"bond": "C12-C8", "length_angstrom": 1.542}
{"bond": "S15-C8", "length_angstrom": 1.813}

{"angle": "C1-C2-C3", "value_degrees": 127.4}
{"angle": "C2-C3-C4", "value_degrees": 111.9}
{"angle": "C2-C3-C21", "value_degrees": 112.6}
{"angle": "C2-C3-C24", "value_degrees": 108.1}
{"angle": "C4-C3-C21", "value_degrees": 111.0}
{"angle": "C4-C3-C24", "value_degrees": 112.0}
{"angle": "C21-C3-C24", "value_degrees": 100.5}
{"angle": "C3-C4-C5", "value_degrees": 114.9}
{"angle": "C3-C4-C16", "value_degrees": 111.1}
{"angle": "C5-C4-C16", "value_degrees": 110.8}
{"angle": "C4-C5-N6", "value_degrees": 112.3}
{"angle": "C5-N6-C7", "value_degrees": 117.7}
{"angle": "N6-C7-C8", "value_degrees": 122.9}
{"angle": "C7-C8-C9", "value_degrees": 111.9}